Computed reaction enthalpies from bond strengths (isolated molecules, 298.15 K, bond dissociation enthalpies in kJ/mol, ±3 kJ/mol)

O=C1CC(C(F)(F)F)CCN1Cc1ccccc1 + hydrogen sulfide (S) → thiophenol (Sc1ccccc1) + CN1CCC(C(F)(F)F)CC1=O; broken C-C in O=C1CC(C(F)(F)F)CCN1Cc1ccccc1 406.7, S-H in hydrogen sulfide (S) 380.5; formed C-S in thiophenol (Sc1ccccc1) 366.4, C-H in CN1CCC(C(F)(F)F)CC1=O 392.9; ΔH 787.2 - 759.3 = 27.9 kJ/mol